Conformers of CC(=O)CNC(=O)C[SiH3], computed (isolated molecules, atoms numbered as in the SMILES, hydrogens last, machine-learned potential, ±0.4 kJ/mol)

conformer  shape                                                                     energy above the lowest (kJ/mol)
1          C1-C2-C4-N5 -178°; C2-C4-N5-C6 179°; C4-N5-C6-O7 -1°; N5-C6-C8-Si9 -115°  0.0
2          C1-C2-C4-N5 180°; C2-C4-N5-C6 180°; C4-N5-C6-O7 0°; N5-C6-C8-Si9 -180°    1.8
3          C1-C2-C4-N5 167°; C2-C4-N5-C6 -79°; C4-N5-C6-O7 -15°; N5-C6-C8-Si9 154°   6.5
4          C1-C2-C4-N5 -36°; C2-C4-N5-C6 95°; C4-N5-C6-O7 -1°; N5-C6-C8-Si9 113°     9.0
5          C1-C2-C4-N5 -36°; C2-C4-N5-C6 95°; C4-N5-C6-O7 -4°; N5-C6-C8-Si9 -108°    9.9